**Computed heats of reaction (gas phase, 298.15 K, ±0.03 eV)**

reaction: heat of reaction (eV)
- COC(O)(CCC#N)C(F)F -> COC(=CCC#N)C(F)F + water (O): 0.832
- COC(O)(CCC#N)C(F)F + water (O) -> COC(O)(CCC(N)=O)C(F)F: -0.837
- COC(O)(CCC#N)C(F)F + chlorine (ClCl) -> COC(O)(CCC#N)C(F)(F)Cl + hydrogen chloride (Cl): -1.191
- COC(O)(CCC#N)C(F)F + chlorine (ClCl) -> COC(O)(C(F)F)C(Cl)CC#N + hydrogen chloride (Cl): -1.048
- COC(O)(CCC(=O)O)c1ccc(F)cc1 + methylamine (CN) -> CNC(=O)CCC(O)(OC)c1ccc(F)cc1 + water (O): -0.256
- COC(O)(CCC(=O)O)c1ccc(F)cc1 + chlorine (ClCl) -> O=C(O)CCC(O)(OCCl)c1ccc(F)cc1 + hydrogen chloride (Cl): -1.306
- COC(O)(CCC(=O)O)c1ccc(F)cc1 + methane (C) -> COC(O)CCC(=O)O + Cc1ccc(F)cc1: 0.277
- COC(O)(CCC(=O)O)c1ccc(F)cc1 + methane (C) -> acetic acid (CC(=O)O) + CCC(O)(OC)c1ccc(F)cc1: 0.204
- COC(O)(CCC(C)=O)P(C)C + chlorine (ClCl) -> COC(O)(CC(Cl)C(C)=O)P(C)C + hydrogen chloride (Cl): -1.110
- COC(O)(CCC(C)=O)P(C)C + hydroxylamine (NO) -> COC(O)(CCC(C)=NO)P(C)C + water (O): -0.426
- COC(O)(CCC(C)=O)P(C)C + hydrogen ([H][H]) -> COC(O)(CCC(C)O)P(C)C: -0.526
- COC(O)(CCC(C)=O)P(C)C + chlorine (ClCl) -> CC(=O)CCC(O)(OCCl)P(C)C + hydrogen chloride (Cl): -1.453
- COC(O)(CCC(C)=O)c1ccncc1 + nitric acid (O[N+](=O)[O-]) -> COC(O)(CCC(C)=O)c1ccncc1[N+](=O)[O-] + water (O): -0.887
- COC(O)(CCC(C)=O)c1ccncc1 + chlorine (ClCl) -> COC(O)(CCC(C)=O)c1ccncc1Cl + hydrogen chloride (Cl): -1.018
- COC(O)(CCC(C)=O)c1ccncc1 + methanol (CO) -> COC(C)(O)CCC(O)(OC)c1ccncc1: -0.328
- COC(O)(CCC(C)=O)c1ccncc1 + water (O) -> COC(O)(CCC(C)(O)O)c1ccncc1: -0.163
- COC(O)(CCCO)N(C)C -> COC(O)(CCC=O)N(C)C + hydrogen ([H][H]): 0.691
- COC(O)(CCCO)N(C)C + chlorine (ClCl) -> CN(C)C(O)(CCCO)OCCl + hydrogen chloride (Cl): -1.367
- COC(O)(CCCO)N(C)C + methane (C) -> 1-propanol (CCCO) + COC(C)(O)N(C)C: 0.177
- COC(O)(CCCO)N(C)C + chlorine (ClCl) -> COC(O)(CCC(O)Cl)N(C)C + hydrogen chloride (Cl): -1.536
- COC(O)(CCF)SC + methane (C) -> CCCF + COC(O)SC: 0.343
- COC(O)(CCF)SC -> COC(=CCF)SC + water (O): 0.720
- COC(O)(CCF)SC + hydrogen peroxide (OO) -> COC(O)(CCF)S(C)=O + water (O): -2.268
- COC(O)(CCF)SC + methane (C) -> CCC(O)(OC)SC + fluoromethane (CF): 0.307
- COC(O)(CCF)c1ccc(C(F)(F)F)cc1 + chlorine (ClCl) -> COC(O)(CC(F)Cl)c1ccc(C(F)(F)F)cc1 + hydrogen chloride (Cl): -1.318
- COC(O)(CCF)c1ccc(C(F)(F)F)cc1 + methane (C) -> CCC(O)(OC)c1ccc(C(F)(F)F)cc1 + fluoromethane (CF): 0.298
- COC(O)(CCF)c1ccc(C(F)(F)F)cc1 + chlorine (ClCl) -> COC(O)(CCF)c1ccc(C(F)(F)F)cc1Cl + hydrogen chloride (Cl): -1.028
- COC(O)(CCF)c1ccc(C(F)(F)F)cc1 + chlorine (ClCl) -> OC(CCF)(OCCl)c1ccc(C(F)(F)F)cc1 + hydrogen chloride (Cl): -1.285
- COC(O)(CCO)CCC(C)=O + chlorine (ClCl) -> CC(=O)CCC(O)(CCO)OCCl + hydrogen chloride (Cl): -1.422
- COC(O)(CCO)CCC(C)=O + water (O) -> COC(O)(CCO)CCC(C)(O)O: -0.329
- COC(O)(CCO)CCC(C)=O -> C=CC(O)(CCC(C)=O)OC + water (O): 0.350
- COC(O)(CCO)CCC(C)=O -> COC(O)(CC=O)CCC(C)=O + hydrogen ([H][H]): 0.731
- COC(O)(CCO)C[Si](C)(C)C + chlorine (ClCl) -> COC(O)(CCO)C[Si](C)(C)CCl + hydrogen chloride (Cl): -1.064
- COC(O)(CCO)C[Si](C)(C)C + methane (C) -> CC[Si](C)(C)C + COC(O)CCO: 0.268
- COC(O)(CCO)C[Si](C)(C)C -> COC(=C[Si](C)(C)C)CCO + water (O): 0.528
- COC(O)(CCO)C[Si](C)(C)C -> COC(=CCO)C[Si](C)(C)C + water (O): 0.588
- COC(O)(CCO)c1ccc(C(F)(F)F)cc1 + chlorine (ClCl) -> COC(O)(CCO)c1ccc(C(F)(F)F)cc1Cl + hydrogen chloride (Cl): -1.128
- COC(O)(CCO)c1ccc(C(F)(F)F)cc1 + nitric acid (O[N+](=O)[O-]) -> COC(O)(CCO)c1ccc(C(F)(F)F)cc1[N+](=O)[O-] + water (O): -1.016
- COC(O)(CCO)c1ccc(C(F)(F)F)cc1 + methane (C) -> COC(O)(CCO)c1ccc(C)cc1 + fluoroform (FC(F)F): 0.254
- COC(O)(CCO)c1ccc(C(F)(F)F)cc1 + chlorine (ClCl) -> OCCC(O)(OCCl)c1ccc(C(F)(F)F)cc1 + hydrogen chloride (Cl): -1.301
- COC(O)(CCO)c1ccc(C)cc1 + chlorine (ClCl) -> COC(O)(c1ccc(C)cc1)C(Cl)CO + hydrogen chloride (Cl): -1.165
- COC(O)(CCO)c1ccc(C)cc1 + methane (C) -> 1-propanol (CCCO) + COC(O)c1ccc(C)cc1: 0.449
- COC(O)(CCO)c1ccc(C)cc1 + chlorine (ClCl) -> COC(O)(CC(O)Cl)c1ccc(C)cc1 + hydrogen chloride (Cl): -1.513
- COC(O)(CCO)c1ccc(C)cc1 + chlorine (ClCl) -> COC(O)(CCO)c1ccc(C)c(Cl)c1 + hydrogen chloride (Cl): -1.326
- COC(O)(CF)S(C)(=O)=O + methane (C) -> CCF + COC(O)S(C)(=O)=O: 0.231
- COC(O)(CF)S(C)(=O)=O -> COC(=CF)S(C)(=O)=O + water (O): 0.895
- COC(O)(CF)S(C)(=O)=O + chlorine (ClCl) -> COC(O)(C(F)Cl)S(C)(=O)=O + hydrogen chloride (Cl): -1.165
- COC(O)(CF)S(C)(=O)=O + chlorine (ClCl) -> CS(=O)(=O)C(O)(CF)OCCl + hydrogen chloride (Cl): -1.263